## Reaction thermochemistry, calculated (gas phase, 298.15 K, from a machine-learned potential, ±0.04 eV)

reaction	type	reaction enthalpy (eV)
CC(=O)OC=CN(C)CC(F)(F)F + Br → CC(=O)OCC(Br)N(C)CC(F)(F)F	addition of hydrogen bromide to the C=C bond	-0.868
CC(=O)OC=CN(C)CC(F)(F)F + [H][H] → CC(=O)OCCN(C)CC(F)(F)F	hydrogenation of the C=C bond	-1.114
CC(=O)OC=CN(C)CC(F)(F)F + Cl → CC(=O)OCC(Cl)N(C)CC(F)(F)F	addition of hydrogen chloride to the C=C bond	-0.759
CC(=O)OC=CN(C)CC(F)(F)F + O → CC(=O)O + CN(C=CO)CC(F)(F)F	hydrolysis of the C(=O)-O bond	0.002
CC(=O)OC=CN(C)Cc1ccc([N+](=O)[O-])cc1 + C → CC + CN(C=COC=O)Cc1ccc([N+](=O)[O-])cc1	exchange of groups with methane	0.457
CC(=O)OC=CN(C)Cc1ccc([N+](=O)[O-])cc1 + Cl → CC(=O)OCC(Cl)N(C)Cc1ccc([N+](=O)[O-])cc1	addition of hydrogen chloride to the C=C bond	-0.796
CC(=O)OC=CN(C)Cc1ccc([N+](=O)[O-])cc1 + O → CC(=O)O + CN(C=CO)Cc1ccc([N+](=O)[O-])cc1	hydrolysis of the C(=O)-O bond	-0.037
CC(=O)OC=CN(C)Cc1ccc([N+](=O)[O-])cc1 + O → CC(=O)OC(O)CN(C)Cc1ccc([N+](=O)[O-])cc1	addition of water to the C=C bond	-0.667